# Calculated deprotonation enthalpies (isolated molecules, 298.15 K, machine-learned potential, ±1.9 kJ/mol)

## CSC=CCC=O

ion formed     atom  deprotonation enthalpy (kJ/mol)
CSC=C[CH-]C=O  C     1436.0

## CSC=CCNC(C)=O

ion formed          atom  deprotonation enthalpy (kJ/mol)
CSC=CC[N-]C(C)=O    N     1488.0
[CH2-]C(=O)NCC=CSC  C     1565.5

## CSC=CC[N+](=O)[O-]

ion formed              atom  deprotonation enthalpy (kJ/mol)
CSC=C[CH-][N+](=O)[O-]  C     1414.3